Geometry (computed, isolated molecules, Å, at the energy minimum):

**O[C@H](c1nnsn1)[C@H]1Cc2cc3ncncc3cc2O1, C12H9N5O2S**

Rotational constants (GHz): 0.608, 0.252, 0.219

29
O[C@H](c1nnsn1)[C@H]1Cc2cc3ncncc3cc2O1 C12H9N5O2S
C 0.53 2.84 -2.39
H 1.74 1.13 1.66
C 0.22 2.01 -1.28
C -0.23 -2.53 -0.05
H 0.01 -1.17 2.41
C -0.73 -0.47 2.03
N 2.35 2.68 -0.35
H -0.17 2.92 -3.21
H -0.47 -3.52 2.08
H -2.31 -2.89 0.10
C -0.18 0.44 0.96
H -2.77 -1.28 1.88
O -2.20 -0.32 0.16
H 3.42 3.99 -1.50
H -1.11 0.11 2.87
N 1.64 3.53 -2.47
C -1.13 0.49 -0.08
N 0.95 -2.76 0.58
C 0.98 1.15 0.89
C -1.50 -2.56 0.75
C 2.50 3.41 -1.43
C -0.97 1.25 -1.20
N 1.96 -2.62 -0.22
C 1.20 1.96 -0.26
N -0.18 -2.23 -1.34
H -1.70 1.27 -1.99
C -1.87 -1.17 1.28
O -1.40 -3.46 1.83
S 1.39 -2.22 -1.71

**C[S@](=O)C[C@H](Cl)CCl, C4H8Cl2OS**

Rotational constants (GHz): 1.606, 0.736, 0.610

16
C[S@](=O)C[C@H](Cl)CCl C4H8Cl2OS
H 1.46 0.93 -1.02
C -0.33 -0.89 2.44
O 1.80 -0.95 0.86
S 0.32 -1.05 0.77
H -1.41 -0.79 2.39
C 0.07 -0.10 -2.23
H -1.34 0.55 0.13
H 0.47 0.25 -3.18
Cl -0.14 2.53 -1.62
H 0.13 -0.02 2.91
H -0.06 -1.80 2.97
C -0.25 0.57 0.21
H 0.52 -1.07 -1.99
C 0.38 0.89 -1.13
H 0.06 1.31 0.95
Cl -1.67 -0.38 -2.45